**Calculated enthalpies of isomers (gas phase, 298.15 K)**

C6H11FN2O (±1.9 kJ/mol)

isomer,enthalpy above the lowest of these (kJ/mol)
NC(=O)C1CCN(F)CC1,204
NC(=O)[C@@H]1CCC[C@@H](F)N1,0

C10H8BrF3N2O3 (±1.2 kJ/mol)

isomer,enthalpy above the lowest of these (kJ/mol)
COC(=O)c1cc(/C=C\OC(F)(F)F)nc(Br)c1N,3
COC(=O)c1cc(/C=C/OC(F)(F)F)nc(Br)c1N,0

C8H11NO3 (±0.9 kJ/mol)

isomer,enthalpy above the lowest of these (kJ/mol)
CCOCOC(=O)[C@@H]1C[C@@H]1C#N,7
CCOCOC(=O)[C@@H]1C[C@H]1C#N,0

C4H10N2O2S (±0.8 kJ/mol)

isomer,enthalpy above the lowest of these (kJ/mol)
CS(=O)(=O)C/N=C\CN,10
CS(=O)(=O)C/N=C/CN,0

C4H4F3NO2 (±1.9 kJ/mol)

isomer,enthalpy above the lowest of these (kJ/mol)
NC(=O)CC(=O)C(F)(F)F,0
O=C/C(CC(F)(F)F)=N/O,186
N#C[C@@H](O)COC(F)(F)F,82

C14H28FN2OP (±1.2 kJ/mol)

isomer,enthalpy above the lowest of these (kJ/mol)
CP(C)C[C@@](C)(CF)N(O)[C@@H]1CCN[C@H]2CCC[C@H]21,5
CP(C)C[C@@](C)(CF)N(O)[C@H]1CCN[C@@H]2CCC[C@H]21,31
CP(C)C[C@@](C)(CF)N(O)[C@@H]1CCN[C@@H]2CCC[C@H]12,0
CP(C)C[C@@](C)(CF)N(O)[C@@H]1CCN[C@H]2CCC[C@@H]21,34